Enthalpies of isomers of C11H15Cl (computed, isolated molecules, 298.15 K, ±0.5 kcal/mol)

isomer: enthalpy above the lowest of these (kcal/mol)
CCC[C@H](C)c1ccccc1Cl: 5.0
CCC(C)(C)c1ccc(Cl)cc1: 4.2
CC(C)CCc1cccc(Cl)c1: 4.2
Cc1ccc(CCCCCl)cc1: 4.0
CC(C)C[C@H](Cl)c1ccccc1: 3.6
CC(C)c1cccc(CCCl)c1: 3.1
C[C@H](Cl)CCCc1ccccc1: 3.0
Cc1ccc(CC[C@H](C)Cl)cc1: 0.0